# Reaction enthalpies from bond strengths, computed (isolated molecules, 298.15 K, bond dissociation enthalpies in kJ/mol, ±2 kJ/mol)

C1=CC(Cc2ccccc2)CO1 + bromine (BrBr) -> BrC1C=COC1 + BrCc1ccccc1
Broken: C-C in C1=CC(Cc2ccccc2)CO1 250.8, Br-Br in bromine (BrBr) 192.5
Formed: C-Br in BrC1C=COC1 229.6, C-Br in BrCc1ccccc1 244.8
ΔH = 443.3 - 474.4 = -31.1 kJ/mol